Electron affinities of radicals, calculated (isolated molecules, 298.15 K, from a machine-learned potential, ±1.8 kJ/mol):

| radical | anion | electron affinity (kJ/mol) |
| --- | --- | --- |
| [NH]C=CCCN | [NH-]C=CCCN | 132 |